# Computed electron affinities of radicals (gas phase, 298.15 K, ±1.8 kJ/mol)

radical: anion, electron affinity (kJ/mol)
- C=C=C[CH]C#N: C=C=C[CH-]C#N, 165.7
- [CH2]C(=O)OCC=CCl: [CH2-]C(=O)OCC=CCl, 192.5
- CC(C)([CH]C=O)C(N)=O: CC(C)([CH-]C=O)C(N)=O, 246.8
- CC(O)B([O])O: CC(O)B([O-])O, 307.6
- CC(C)(CC=O)C([NH])=O: CC(C)(CC=O)C([NH-])=O, 316.4
- NCP([O])(=O)O: NCP(=O)([O-])O, 416.6